**Calculated conformers (isolated molecules, atoms numbered as in the SMILES, hydrogens last, ±0.1 kcal/mol)**

**CO[C@]12CNCCN[C@H]1CC[C@H](N)[C@@H]2P(C)C**

conformer	shape	energy above the lowest (kcal/mol)
1	C1-O2-C3-C4 -39°; C11-C12-N13-H35 -65°; C12-C14-P15-C16 41°; O2 on C3 axial; C4 on C3 equatorial; N8 on C9 axial; N13 on C12 axial; P15 on C14 equatorial; hydrogen bond N13-H···O2 2.14 Å	0.00
2	C1-O2-C3-C4 82°; C11-C12-N13-H35 75°; C12-C14-P15-C16 82°	0.69
3	C1-O2-C3-C4 53°; C11-C12-N13-H35 -75°; C12-C14-P15-C16 51°; hydrogen bond N13-H···O2 2.23 Å	0.95
4	C1-O2-C3-C4 46°; C11-C12-N13-H35 -73°; C12-C14-P15-C16 45°; O2 on C3 axial; C4 on C3 equatorial; N8 on C9 axial; N13 on C12 axial; P15 on C14 equatorial; hydrogen bond N13-H···O2 2.08 Å	1.03
5	C1-O2-C3-C4 49°; C11-C12-N13-H35 161°; C12-C14-P15-C16 50°; O2 on C3 axial; C4 on C3 equatorial; N8 on C9 axial; N13 on C12 axial; P15 on C14 equatorial; hydrogen bond N13-H···O2 2.08 Å	1.82

**CO[C@]12CNCCN[C@H]1CC[C@@H](N)[C@H]2P(C)C**

conformer	shape	energy above the lowest (kcal/mol)
1	C1-O2-C3-C4 165°; C11-C12-N13-H35 54°; C12-C14-P15-C16 -41°; O2 on C3 equatorial; C4 on C3 axial; N8 on C9 equatorial; N13 on C12 axial; P15 on C14 equatorial; hydrogen bond N13-H···N5 2.25 Å	0.00
2	C1-O2-C3-C4 72°; C11-C12-N13-H35 57°; C12-C14-P15-C16 -35°; O2 on C3 equatorial; C4 on C3 axial; N8 on C9 equatorial; N13 on C12 axial; P15 on C14 equatorial; hydrogen bond N13-H···N5 2.17 Å	0.07
3	C1-O2-C3-C4 166°; C11-C12-N13-H35 -179°; C12-C14-P15-C16 -58°; O2 on C3 equatorial; C4 on C3 axial; N8 on C9 equatorial; N13 on C12 axial; P15 on C14 equatorial; hydrogen bond N13-H···N5 2.26 Å	0.49
4	C1-O2-C3-C4 164°; C11-C12-N13-H35 -56°; C12-C14-P15-C16 -147°; O2 on C3 equatorial; C4 on C3 axial; N8 on C9 equatorial; N13 on C12 axial; P15 on C14 equatorial	2.30
5	C1-O2-C3-C4 172°; C11-C12-N13-H35 174°; C12-C14-P15-C16 -60°; O2 on C3 equatorial; C4 on C3 axial; N8 on C9 equatorial; N13 on C12 axial; P15 on C14 equatorial	3.34

**CO[C@]12CNCCN[C@@H]1CC[C@H](N)[C@H]2P(C)C**

conformer	shape	energy above the lowest (kcal/mol)
1	C1-O2-C3-C4 -53°; C11-C12-N13-H35 169°; C12-C14-P15-C16 -42°; O2 on C3 axial; C4 on C3 equatorial; N8 on C9 equatorial; N13 on C12 axial; P15 on C14 axial; hydrogen bond N5-H···O2 2.23 Å; hydrogen bond N13-H···O2 2.13 Å	0.00
2	C1-O2-C3-C4 -52°; C11-C12-N13-H35 172°; C12-C14-P15-C16 31°; O2 on C3 axial; C4 on C3 equatorial; N8 on C9 equatorial; N13 on C12 axial; P15 on C14 axial; hydrogen bond N5-H···O2 2.22 Å; hydrogen bond N13-H···O2 2.22 Å	1.05
3	C1-O2-C3-C4 -54°; C11-C12-N13-H35 62°; C12-C14-P15-C16 -42°; O2 on C3 axial; C4 on C3 equatorial; N8 on C9 equatorial; N13 on C12 axial; P15 on C14 axial; hydrogen bond N13-H···O2 2.16 Å	3.57
4	C1-O2-C3-C4 37°; C11-C12-N13-H35 162°; C12-C14-P15-C16 -33°; O2 on C3 axial; C4 on C3 equatorial; N8 on C9 equatorial; N13 on C12 axial; P15 on C14 axial; hydrogen bond N13-H···O2 2.01 Å	3.68
5	C1-O2-C3-C4 -53°; C11-C12-N13-H35 168°; C12-C14-P15-C16 -154°; O2 on C3 axial; C4 on C3 equatorial; N8 on C9 equatorial; N13 on C12 axial; P15 on C14 axial; hydrogen bond N5-H···O2 2.22 Å; hydrogen bond N13-H···O2 2.15 Å	3.74

**CO[C@]12CO[C@H]1[C@H](C(F)(F)F)CSC2**

conformer	shape	energy above the lowest (kcal/mol)
1	C1-O2-C3-C4 -78°; C6-C7-C8-F9 -65°	0.00
2	C1-O2-C3-C4 164°; C6-C7-C8-F9 179°	0.64
3	C1-O2-C3-C4 -75°; C6-C7-C8-F9 174°	0.99
4	C1-O2-C3-C4 43°; C6-C7-C8-F9 -68°	1.10